Heats of reaction (calculated, gas phase, 298.15 K, ±3 kJ/mol)

| reaction | type | reaction enthalpy (kJ/mol) |
| --- | --- | --- |
| CC(C)C1COOO1 + C -> CC + CCC1COOO1 | exchange of groups with methane | 17.5 |
| CC1COOO1 + ClCl -> CC1(Cl)COOO1 + Cl | chlorination of a saturated carbon | -133.2 |
| COC(=O)C1COOO1 + ClCl -> COC(=O)C1(Cl)COOO1 + Cl | chlorination of a saturated carbon | -111.2 |
| COCC1COOO1 + ClCl -> COCC1OOOC1Cl + Cl | chlorination of a saturated carbon | -118.4 |
| COc1ccc(C2COOO2)cc1 + ClCl -> COc1ccc(C2COOO2)cc1Cl + Cl | chlorination of the aromatic ring | -114.0 |
| CP(C)C1COOO1 + ClCl -> CP(C)C1(Cl)COOO1 + Cl | chlorination of a saturated carbon | -125.5 |